# Proton affinities (computed, isolated molecules, 298.15 K, ±0.5 kcal/mol)

## CCCOC(=O)C(O)F

ion formed,atom,proton affinity (kcal/mol)
CCCOC(=[OH+])C(O)F,O,193.4
CCC[OH+]C(=O)C(O)F,O,176.2

## CC(C)C=C(O)Cc1cccs1

ion formed,atom,proton affinity (kcal/mol)
CC(C)C=C([OH2+])Cc1cccs1,O,190.8

## Cc1cc(O)on1

ion formed,atom,proton affinity (kcal/mol)
Cc1cc([OH2+])on1,O,158.0

## CON1CCNCC1

ion formed,atom,proton affinity (kcal/mol)
CON1CC[NH2+]CC1,N,224.9
CO[NH+]1CCNCC1,N,221.7

## CC(C)(C)C1CC(Br)CO1

ion formed,atom,proton affinity (kcal/mol)
CC(C)(C)C1CC(Br)C[OH+]1,O,199.4

## FN1CCC(c2ccccc2)C1

ion formed,atom,proton affinity (kcal/mol)
F[NH+]1CCC(c2ccccc2)C1,N,210.8

## O=C(Nc1cnsn1)c1ccccn1

ion formed,atom,proton affinity (kcal/mol)
[OH+]=C(Nc1cnsn1)c1ccccn1,O,215.2
O=C(Nc1cnsn1)c1cccc[nH+]1,N,215.1
O=C(Nc1cns[nH+]1)c1ccccn1,N,214.7
O=C(Nc1c[nH+]sn1)c1ccccn1,N,207.5

## COC(=O)C(=O)CC(=O)c1ccco1

ion formed,atom,proton affinity (kcal/mol)
COC(=O)C(=O)CC(=[OH+])c1ccco1,O,213.5

## C=CC(C)OCC=Cc1ccc(C#N)cc1

ion formed,atom,proton affinity (kcal/mol)
C=CC(C)OCC=Cc1ccc(C#[NH+])cc1,N,200.6
C=CC(C)[OH+]CC=Cc1ccc(C#N)cc1,O,199.5

## Fc1nonc1C(F)F

ion formed,atom,proton affinity (kcal/mol)
Fc1[nH+]onc1C(F)F,N,172.4
Fc1no[nH+]c1C(F)F,N,171.1

## CN(CCc1ccccc1)C(=O)CBr

ion formed,atom,proton affinity (kcal/mol)
CN(CCc1ccccc1)C(=[OH+])CBr,O,220.6